## Calculated bonds broken and formed (gas phase, 298.15 K, bond dissociation enthalpies in kcal/mol, ±0.6 kcal/mol)

CSCC=Cc1cccc(O)c1 + CCl → C + CSCC=Cc1cc(O)ccc1Cl; broken H-C in CSCC=Cc1cccc(O)c1 113.3, C-Cl in CCl 83.6; formed H-C in C 104.7, C-Cl in CSCC=Cc1cc(O)ccc1Cl 96.7; ΔH 196.9 - 201.4 = -4.5 kcal/mol

CSC(N)C(=O)NCC1CC1 + Br → BrC1CC1 + CNC(=O)C(N)SC; broken C-C in CSC(N)C(=O)NCC1CC1 92.9, Br-H in Br 87.2; formed C-Br in BrC1CC1 77.5, C-H in CNC(=O)C(N)SC 94.3; ΔH 180.1 - 171.8 = 8.3 kcal/mol